Enthalpies of homolysis of CC(=O)Nc1ccnc(Cc2ccccc2)n1 (calculated, isolated molecules, 298.15 K, from a machine-learned potential, ±0.6 kcal/mol)

bond	radicals formed	enthalpy of homolysis (kcal/mol)
C-H	CC(=O)Nc1[c]cnc(Cc2ccccc2)n1 + hydrogen atom, [H]	115.5
C-H	CC(=O)Nc1ccnc(Cc2[c]cccc2)n1 + hydrogen atom, [H]	112.8
C-H	CC(=O)Nc1ccnc(Cc2cc[c]cc2)n1 + hydrogen atom, [H]	112.8
C-H	CC(=O)Nc1ccnc(Cc2c[c]ccc2)n1 + hydrogen atom, [H]	112.4
C-N	CC([NH])=O + [c]1ccnc(Cc2ccccc2)n1	111.6
N-H	CC(=O)[N]c1ccnc(Cc2ccccc2)n1 + hydrogen atom, [H]	108.6
C-H	CC(=O)Nc1c[c]nc(Cc2ccccc2)n1 + hydrogen atom, [H]	107.5
C-H	[CH2]C(=O)Nc1ccnc(Cc2ccccc2)n1 + hydrogen atom, [H]	98.0
C-C	[CH2]c1nccc(NC(C)=O)n1 + phenyl radical, [c]1ccccc1	93.6
C-N	acetyl radical, C[C]=O + [NH]c1ccnc(Cc2ccccc2)n1	91.2
C-C	CC(=O)Nc1ccn[c]n1 + benzyl radical, [CH2]c1ccccc1	90.1
C-C	methyl radical, [CH3] + O=[C]Nc1ccnc(Cc2ccccc2)n1	89.2
C-H	CC(=O)Nc1ccnc([CH]c2ccccc2)n1 + hydrogen atom, [H]	83.2